Computed positions (Å), relaxed molecules. Atoms in the order of the SMILES, hydrogens last

## C[Si](C)(C)[C@@H]1O[C@@H]1C#N

atom	x (Å)	y (Å)	z (Å)
C1	0.573	-0.757	-2.185
Si2	0.107	0.082	-0.586
C3	-1.688	0.562	-0.595
C4	1.223	1.536	-0.253
C5	0.400	-1.196	0.782
O6	-0.763	-1.873	1.337
C7	-0.014	-1.033	2.192
C8	-0.659	0.192	2.631
N9	-1.141	1.181	2.986
H10	0.434	-0.080	-3.029
H11	1.616	-1.075	-2.182
H12	-0.047	-1.638	-2.359
H13	-1.889	1.222	-1.440
H14	-2.320	-0.321	-0.696
H15	-1.978	1.082	0.317
H16	2.268	1.231	-0.191
H17	1.140	2.274	-1.051
H18	0.956	2.026	0.685
H19	1.241	-1.877	0.667
H20	0.541	-1.539	2.971

## CC(=O)CCB(O)O

atom	x (Å)	y (Å)	z (Å)
C1	1.473	-2.129	-0.381
C2	0.254	-1.255	-0.413
O3	-0.415	-1.146	-1.426
C4	-0.098	-0.505	0.850
C5	0.094	1.015	0.694
B6	-0.991	1.789	-0.165
O7	-1.185	3.106	0.145
O8	-1.728	1.240	-1.160
H9	2.332	-1.544	-0.049
H10	1.326	-2.923	0.353
H11	1.662	-2.556	-1.360
H12	0.513	-0.880	1.669
H13	-1.141	-0.727	1.084
H14	1.084	1.217	0.270
H15	0.114	1.466	1.687
H16	-1.831	3.504	-0.442
H17	-1.462	0.329	-1.359

## COc1cccnc1C(C)(C)C

atom	x (Å)	y (Å)	z (Å)
C1	0.923	0.091	2.998
O2	0.452	-0.252	1.709
C3	0.419	0.738	0.776
C4	0.821	2.038	1.039
C5	0.751	2.984	0.020
C6	0.281	2.584	-1.214
N7	-0.109	1.329	-1.470
C8	-0.055	0.404	-0.517
C9	-0.516	-1.004	-0.884
C10	-0.978	-1.042	-2.339
C11	-1.697	-1.424	0.001
C12	0.641	-1.998	-0.726
H13	1.956	0.443	2.961
H14	0.294	0.855	3.458
H15	0.872	-0.820	3.585
H16	1.182	2.323	2.015
H17	1.056	4.006	0.192
H18	0.207	3.282	-2.037
H19	-1.816	-0.368	-2.509
H20	-1.291	-2.059	-2.579
H21	-0.180	-0.750	-3.018
H22	-2.055	-2.404	-0.318
H23	-2.521	-0.716	-0.101
H24	-1.417	-1.484	1.049
H25	1.474	-1.718	-1.372
H26	0.305	-2.994	-1.020
H27	0.997	-2.044	0.300

## OCCCCOO

atom	x (Å)	y (Å)	z (Å)
O1	0.568	-1.494	1.083
C2	0.625	-1.645	-0.339
C3	-0.245	-0.577	-0.960
C4	0.253	0.846	-0.666
C5	-0.795	1.712	0.010
O6	-1.350	1.111	1.166
O7	-0.284	1.008	2.141
H8	1.164	-2.124	1.488
H9	0.268	-2.639	-0.617
H10	1.659	-1.539	-0.680
H11	-1.256	-0.702	-0.569
H12	-0.287	-0.759	-2.033
H13	1.133	0.808	-0.023
H14	0.563	1.347	-1.584
H15	-1.664	1.851	-0.636
H16	-0.384	2.691	0.267
H17	0.031	0.107	1.952

## CC(=O)N/C=C(\C)CF

atom	x (Å)	y (Å)	z (Å)
C1	2.565	1.379	-1.737
C2	1.264	0.620	-1.766
O3	0.769	0.207	-2.793
N4	0.689	0.405	-0.535
C5	-0.501	-0.299	-0.389
C6	-1.087	-0.601	0.776
C7	-0.578	-0.218	2.131
C8	-2.353	-1.384	0.745
F9	-3.388	-0.644	1.324
H10	3.384	0.668	-1.835
H11	2.704	1.947	-0.819
H12	2.595	2.047	-2.591
H13	1.148	0.778	0.275
H14	-0.924	-0.601	-1.336
H15	0.392	0.275	2.104
H16	-1.282	0.452	2.624
H17	-0.480	-1.103	2.762
H18	-2.270	-2.300	1.333
H19	-2.648	-1.626	-0.273

## C=C[C@@H](N/C=C\P(C)C)[C@@H]1CO1

atom	x (Å)	y (Å)	z (Å)
C1	-2.124	2.261	1.915
C2	-0.836	2.577	1.809
C3	0.252	1.642	1.364
N4	-0.277	0.385	0.879
C5	0.588	-0.678	0.716
C6	0.464	-1.677	-0.178
P7	-0.851	-1.710	-1.410
C8	0.098	-2.281	-2.876
C9	-1.679	-3.292	-0.974
C10	1.114	2.327	0.326
C11	2.563	2.156	0.312
O12	1.969	3.358	0.817
H13	-2.482	1.264	1.701
H14	-2.848	2.996	2.235
H15	-0.498	3.580	2.043
H16	0.898	1.426	2.222
H17	-0.960	0.473	0.138
H18	1.399	-0.689	1.437
H19	1.181	-2.490	-0.124
H20	0.752	-1.482	-3.219
H21	0.701	-3.161	-2.645
H22	-0.594	-2.527	-3.681
H23	-2.414	-3.540	-1.740
H24	-0.962	-4.110	-0.889
H25	-2.198	-3.177	-0.025
H26	0.611	2.567	-0.607
H27	3.026	1.529	1.065
H28	3.111	2.274	-0.613

## CC[SiH2]c1ccccc1

atom	x (Å)	y (Å)	z (Å)
C1	-0.306	2.720	-0.390
C2	-1.549	1.869	-0.660
Si3	-1.697	0.410	0.503
C4	-0.220	-0.716	0.336
C5	0.868	-0.614	1.212
C6	1.995	-1.415	1.055
C7	2.053	-2.338	0.017
C8	0.981	-2.457	-0.863
C9	-0.141	-1.653	-0.703
H10	-0.323	3.130	0.620
H11	-0.235	3.555	-1.086
H12	0.604	2.127	-0.488
H13	-1.531	1.488	-1.685
H14	-2.454	2.476	-0.574
H15	-1.750	0.897	1.901
H16	-2.930	-0.351	0.201
H17	0.834	0.096	2.028
H18	2.823	-1.322	1.743
H19	2.925	-2.964	-0.105
H20	1.020	-3.175	-1.670
H21	-0.970	-1.762	-1.392

## C=C/C=C(/C(=O)[N+](=O)[O-])C1CCC1

atom	x (Å)	y (Å)	z (Å)
C1	2.164	-1.611	2.680
C2	1.249	-1.225	1.779
C3	1.621	-0.467	0.604
C4	0.794	-0.028	-0.370
C5	1.488	0.650	-1.482
O6	2.571	1.143	-1.515
N7	0.700	0.646	-2.803
O8	0.586	1.698	-3.397
O9	0.290	-0.448	-3.163
C10	-0.701	-0.155	-0.406
C11	-1.531	1.026	-0.988
C12	-2.594	0.747	0.092
C13	-1.516	0.005	0.904
H14	1.886	-2.183	3.553
H15	3.207	-1.357	2.558
H16	0.213	-1.495	1.919
H17	2.678	-0.257	0.485
H18	-0.988	-1.076	-0.916
H19	-1.031	1.980	-0.809
H20	-1.831	0.968	-2.031
H21	-3.078	1.602	0.554
H22	-3.355	0.060	-0.275
H23	-1.813	-0.898	1.431
H24	-1.007	0.676	1.595